Tautomeric equilibria (computed, isolated molecules, 298.15 K, machine-learned potential, ±3 kJ/mol)

| tautomer A | tautomer B | ΔH (A to B) (kJ/mol) | ΔG (A to B) (kJ/mol) |
| --- | --- | --- | --- |
| COC(O)=C1CCCC(C(F)(F)F)N1 | COC(=O)C1CCCC(C(F)(F)F)N1 | -99.0 | -97.5 |